Bonds broken and formed (computed, gas phase, 298.15 K, bond dissociation enthalpies in kJ/mol, ±1.8 kJ/mol)

C=NCC=O + hydrogen peroxide (OO) -> water (O) + C=NCC(=O)O: ΔH -369.3 kJ/mol
  broken: H-C in C=NCC=O 377.2, O-O in hydrogen peroxide (OO) 209.5
  formed: H-O in water (O) 496.4, C-O in C=NCC(=O)O 459.6